Distorted molecules: computed forces (eV/Å, ±0.009) and positions (Å); atoms in the order of the SMILES, hydrogens last

**C[S@@](=O)C(=O)C(=O)C(C)(C)C**

Energy above the relaxed shape: 1.68 eV

23
forces, positions
C -1.19 -0.72 -0.53 -1.43 -2.34 -2.36
S 0.95 -0.72 3.20 -2.14 -1.03 -1.33
O -0.35 0.80 -2.56 -2.12 -1.55 0.14
C -0.36 0.10 -3.25 -0.54 -0.01 -1.36
O -0.22 -0.68 1.69 -0.31 0.68 -2.34
C 0.89 -1.67 1.14 0.44 -0.36 -0.28
O -1.54 2.71 0.22 1.11 -1.41 -0.40
C 8.23 -3.60 -1.16 0.52 0.69 0.84
C -1.99 -0.20 -0.38 1.24 0.02 2.06
C -4.25 3.33 3.36 1.58 1.71 0.22
C -5.37 5.90 -1.78 -0.66 1.25 1.23
H -0.12 -0.37 0.47 -1.22 -1.90 -3.35
H 0.33 0.21 0.18 -0.55 -2.77 -1.89
H 0.81 1.09 -0.15 -2.22 -3.16 -2.40
H 0.29 0.38 0.24 1.37 0.76 2.83
H 0.46 -0.32 -0.09 2.17 -0.44 1.79
H 0.72 0.18 -0.24 0.52 -0.72 2.48
H 2.71 -1.44 -0.73 2.51 1.34 0.08
H 0.43 -0.15 -0.11 1.12 2.22 -0.64
H -0.10 -1.73 -1.97 1.67 2.56 1.08
H 0.59 -1.03 1.81 -1.10 1.84 0.28
H -1.21 -1.44 0.76 -1.43 0.60 1.48
H 0.28 -0.61 -0.13 -0.59 2.07 1.97

**O=C(O)C1=C[C@@H]1C(=O)O**

Energy above the relaxed shape: 0.15 eV

13
forces, positions
O 0.29 -0.18 -0.61 -0.80 0.54 -2.36
C 0.04 -1.33 0.38 -1.01 1.05 -1.30
O -0.27 0.85 1.49 -1.59 2.22 -1.14
C 0.30 0.27 -0.35 -0.74 0.38 -0.01
C 0.02 0.32 0.59 -0.67 0.39 1.27
C -1.11 -0.01 0.12 -0.08 -0.83 0.60
C 0.89 -1.66 -0.71 1.37 -0.95 0.56
O 0.48 0.86 0.23 2.16 -0.06 0.54
O -2.19 0.97 0.36 1.80 -2.27 0.44
H -0.10 0.24 -1.03 -1.78 2.60 -1.98
H 0.01 -0.11 -0.27 -0.81 0.86 2.23
H 0.01 -0.20 -0.11 -0.63 -1.75 0.66
H 1.63 0.01 -0.08 2.73 -2.21 0.43

**O=[N+]([O-])c1ccc([C@@H](Cl)CBr)cc1**

Energy above the relaxed shape: 4.62 eV

20
forces, positions
O 0.46 -0.71 0.47 -3.65 -1.93 -1.07
N -0.19 -2.08 5.17 -2.90 -1.15 -1.67
O 0.11 2.59 -4.36 -3.24 -0.63 -2.65
C -3.39 3.13 -7.10 -1.63 -0.78 -0.89
C 5.26 0.25 0.32 -0.93 0.24 -1.50
C -5.43 -5.15 5.08 0.43 0.50 -1.03
C 0.32 5.92 -6.63 0.67 -0.25 0.33
C 1.20 -0.47 3.49 1.91 0.30 0.93
Cl 0.36 -0.16 -0.67 3.36 0.01 -0.04
C -8.98 -6.17 -1.27 2.07 1.90 1.36
Br 1.17 0.43 -0.63 0.47 2.14 2.55
C 11.09 0.64 8.44 -0.35 -0.99 0.80
C -7.55 -5.14 -0.87 -1.41 -1.27 0.26
H -1.28 0.48 -1.17 -1.08 0.60 -2.47
H 1.90 2.01 -1.41 1.06 1.22 -1.34
H 0.22 0.64 0.03 2.07 -0.33 1.82
H -0.52 2.76 -3.06 1.93 2.27 0.45
H 7.02 1.18 4.02 2.89 1.99 1.79
H -0.87 0.23 -0.39 -0.01 -1.47 1.75
H -0.89 -0.38 0.55 -2.01 -2.08 0.60

**C=CC/C=C/O[C@@H](C=C)C=O**

Energy above the relaxed shape: 1.94 eV

23
forces, positions
C -4.46 -0.69 -4.35 -0.09 -1.69 -3.01
C 3.43 -0.15 1.22 -1.38 -1.21 -2.96
C -4.90 -1.50 0.17 -1.79 -0.34 -1.85
C 2.90 -1.71 2.45 -1.00 -0.18 -0.69
C -1.35 0.85 -1.08 -0.40 0.98 -0.38
O 1.22 -1.57 1.77 0.42 1.28 0.62
C 1.26 0.87 -1.23 0.86 0.15 1.47
C -2.97 -6.01 -0.73 1.98 0.66 2.36
C -1.66 8.23 -3.99 2.43 1.81 2.49
C -2.98 0.46 1.20 -0.26 -0.27 2.35
O 0.88 1.12 -0.77 -0.48 -1.36 2.85
H 1.80 0.54 1.71 0.64 -1.41 -2.37
H 0.44 0.32 1.46 0.10 -2.24 -3.98
H -0.07 -0.45 -0.71 -2.16 -1.39 -3.67
H 1.87 0.89 -0.53 -2.84 -0.82 -1.50
H -0.35 1.28 -0.92 -2.11 0.61 -2.16
H -0.34 1.74 -0.65 -0.74 -1.16 -0.13
H 0.27 -1.21 0.35 -0.65 1.94 -0.93
H -0.30 1.04 0.25 1.21 -0.75 0.87
H 0.46 -0.80 0.38 2.30 -0.10 3.03
H 1.19 -2.74 1.75 2.00 2.75 1.81
H 2.56 0.71 2.39 3.15 2.10 3.12
H 1.10 -1.21 -0.14 -1.00 0.62 2.53

**C=CCc1ncccc1-c1ccc(F)cc1**

Energy above the relaxed shape: 0.55 eV

28
forces, positions
C 0.20 0.27 -0.05 -1.76 -2.55 1.57
C -1.01 -0.99 0.18 -1.96 -1.23 1.66
C 1.15 -0.18 -2.91 -0.92 -0.22 1.85
C 0.07 -1.12 0.85 -1.03 0.90 0.80
N -1.23 2.51 -0.63 -2.06 1.68 1.05
C 1.39 -1.27 -0.62 -2.27 2.78 0.26
C -0.59 -0.22 0.77 -1.42 3.06 -0.85
C -0.83 -0.35 1.64 -0.38 2.18 -1.14
C 0.37 0.77 -1.01 -0.17 1.06 -0.28
C -1.34 1.12 0.20 0.92 0.11 -0.59
C 1.86 -1.90 -0.72 0.65 -1.21 -0.79
C 0.40 0.48 0.07 1.69 -2.10 -1.17
C -0.08 0.20 -0.07 2.97 -1.57 -1.31
F -0.52 0.61 0.21 3.98 -2.41 -1.65
C 1.83 -3.56 -0.76 3.24 -0.19 -1.11
C 0.28 3.34 0.84 2.20 0.58 -0.78
H 0.08 0.11 -0.03 -2.59 -3.25 1.48
H 0.02 -0.12 0.04 -0.76 -2.96 1.57
H -0.06 0.20 -0.04 -2.98 -0.88 1.66
H 0.35 -0.28 0.03 0.06 -0.67 1.77
H -0.36 1.12 2.07 -0.97 0.21 2.79
H -0.08 -0.06 0.14 -3.10 3.42 0.49
H 0.07 -0.32 0.25 -1.61 3.94 -1.47
H 0.47 -0.08 -0.61 0.27 2.38 -1.95
H -1.55 -0.19 0.25 -0.29 -1.64 -0.69
H -0.03 0.35 0.12 1.51 -3.16 -1.36
H -0.46 0.49 0.01 4.29 0.07 -1.20
H -0.43 -0.93 -0.21 2.42 1.66 -0.59

**CC(=O)C/C=N/C(=O)C[Si](C)(C)C**

Energy above the relaxed shape: 0.23 eV

30
forces, positions
C 0.02 0.01 0.01 -2.22 3.07 -2.84
C 0.01 -0.02 0.00 -1.81 1.82 -2.12
O 0.00 0.01 0.00 -0.98 1.05 -2.56
C 0.00 0.02 0.00 -2.51 1.55 -0.80
C 0.00 0.02 0.01 -1.98 0.33 -0.12
N -0.14 -0.02 -0.14 -1.50 0.40 1.06
C 0.46 0.66 0.42 -1.07 -0.84 1.62
O 0.36 0.01 0.05 -1.78 -1.82 1.59
C -1.14 -5.14 -1.72 0.30 -0.72 2.25
Si -0.14 0.32 0.30 1.66 -1.16 0.95
C -0.12 0.01 0.09 1.30 -2.81 0.15
C 0.04 -0.06 -0.04 3.26 -1.23 1.91
C 0.01 -0.01 -0.05 1.74 0.19 -0.33
H -0.01 0.00 0.00 -1.69 3.14 -3.79
H -0.02 0.01 -0.01 -3.30 3.07 -3.01
H 0.00 -0.01 -0.01 -1.98 3.94 -2.23
H 0.00 -0.01 -0.01 -2.41 2.42 -0.14
H -0.01 0.00 0.00 -3.58 1.42 -1.01
H 0.00 0.01 0.00 -2.03 -0.61 -0.66
H 0.51 3.21 1.47 0.48 0.18 2.65
H 0.11 0.92 -0.39 0.35 -1.57 2.99
H 0.01 0.04 0.03 2.05 -3.04 -0.61
H 0.01 -0.01 0.00 0.32 -2.80 -0.33
H 0.00 0.00 -0.01 1.30 -3.61 0.89
H 0.01 0.01 0.02 4.09 -1.46 1.25
H -0.01 0.01 0.00 3.47 -0.28 2.39
H 0.00 0.02 0.00 3.23 -2.00 2.68
H 0.01 0.00 0.01 0.87 0.20 -0.98
H 0.01 0.01 -0.03 2.62 0.06 -0.95
H 0.00 -0.01 0.01 1.82 1.17 0.15

**NC(=O)[C@@H](C=O)C[C@@H]1CO1**

Energy above the relaxed shape: 0.52 eV

19
forces, positions
N 0.15 -0.97 -1.64 0.24 -0.07 -2.12
C 0.88 1.45 -0.24 -0.53 -1.05 -1.56
O -0.20 -0.35 -0.08 -0.85 -2.06 -2.14
C -2.37 -2.55 -0.26 -0.98 -0.77 -0.14
C 1.54 3.34 4.90 -0.67 -2.06 0.64
O -1.16 -0.26 -3.41 -0.31 -2.01 1.85
C 2.07 0.19 1.36 -0.71 0.49 0.57
C -0.07 -0.81 -0.40 0.76 0.72 0.95
C 2.44 -0.60 0.69 1.23 2.07 1.11
O -0.98 0.50 0.71 1.63 1.31 -0.08
H -0.51 0.42 1.40 0.62 -0.31 -3.06
H 0.05 0.00 0.13 0.69 0.65 -1.58
H 1.14 0.06 0.04 -2.12 -0.85 -0.25
H -0.30 -2.14 -1.34 -0.71 -2.96 0.14
H -0.50 0.99 -0.77 -1.01 1.32 0.00
H -0.18 -0.22 -0.07 -1.24 0.54 1.52
H -0.30 0.19 0.01 1.27 -0.09 1.47
H -0.72 0.94 -0.49 0.56 2.87 0.99
H -0.98 -0.18 -0.55 2.11 2.27 1.77

**O=[N+]([O-])/C=C\F**

Energy above the relaxed shape: 0.98 eV

8
forces, positions
O 12.51 5.78 -8.17 1.27 0.28 -1.73
N -10.62 -4.83 7.14 0.42 -0.11 -1.18
O -1.26 -0.84 0.04 -0.44 -0.84 -1.63
C -0.71 -0.19 0.88 0.34 0.30 0.20
C 0.08 0.07 0.06 -0.62 -0.06 1.05
F 0.01 0.02 0.03 -1.63 -0.85 0.77
H 0.02 0.01 0.00 1.14 0.94 0.51
H -0.03 -0.02 0.01 -0.61 0.28 2.08